# Bonds broken and formed (computed, gas phase, 298.15 K, bond dissociation enthalpies in kJ/mol, ±2 kJ/mol)

C=CCNC(=O)CC(F)(F)F + chlorine (ClCl) -> C=CCNCl + O=C(Cl)CC(F)(F)F; broken N-C in C=CCNC(=O)CC(F)(F)F 413, Cl-Cl in chlorine (ClCl) 242; formed N-Cl in C=CCNCl 251, C-Cl in O=C(Cl)CC(F)(F)F 347; ΔH 655 - 598 = 57 kJ/mol

CCCC(=O)c1cccc(SC)c1 + water (O) -> ethanol (CCO) + CSc1cccc(C(C)=O)c1; broken C-C in CCCC(=O)c1cccc(SC)c1 350, O-H in water (O) 496; formed C-O in ethanol (CCO) 393, C-H in CSc1cccc(C(C)=O)c1 404; ΔH 846 - 797 = 49 kJ/mol